**Calculated reaction energies (gas phase, 298.15 K, machine-learned potential, ±2 kJ/mol)**

| reaction | type | heat of reaction (kJ/mol) | ΔG (kJ/mol) |
| --- | --- | --- | --- |
| CSCC(=O)NCCl + hydrogen bromide, Br ⇌ CSCC(=O)NCBr + hydrogen chloride, Cl | reverse of the exchange of bromine for chlorine | -9.5 | -8.8 |
| O=C(O)CC=NCCl + water, O ⇌ O=CCC=NCCl + hydrogen peroxide, OO | reverse of the oxidation of the C(=O)-H group with hydrogen peroxide | 370.9 | 365.2 |
| ClCC1CCN(Cl)C1 + hydrogen chloride, Cl ⇌ CC1CCN(Cl)C1 + chlorine, ClCl | reverse of the chlorination of a saturated carbon | 120.7 | 118.4 |
| COC(=O)C(N)CCl + hydrogen chloride, Cl ⇌ COC(=O)C(C)N + chlorine, ClCl | reverse of the chlorination of a saturated carbon | 118.5 | 115.4 |